# Reaction enthalpies from bond strengths, calculated (gas phase, 298.15 K, bond dissociation enthalpies in kcal/mol, from a machine-learned potential, ±0.5 kcal/mol)

CCOc1cnon1 + Br (hydrogen bromide) → CCBr (bromoethane) + Oc1cnon1: ΔH -2.8 kcal/mol
  broken: C-O in CCOc1cnon1 73.8, Br-H in Br (hydrogen bromide) 87.2
  formed: C-Br in CCBr (bromoethane) 70.9, O-H in Oc1cnon1 92.9

CCOc1nc[nH]n1 + CCl (chloromethane) → C (methane) + CCOc1n[nH]c(Cl)n1: ΔH -2.5 kcal/mol
  broken: H-C in CCOc1nc[nH]n1 118.2, C-Cl in CCl (chloromethane) 83.6
  formed: H-C in C (methane) 104.7, C-Cl in CCOc1n[nH]c(Cl)n1 99.6